Electron affinities of radicals (calculated, gas phase, 298.15 K, machine-learned potential, ±0.02 eV)

radical: anion; electron affinity (eV)
- [C]#CCCCN=[N+]=[N-]: [C-]#CCCCN=[N+]=[N-]; 3.133